Computed isomers (isolated molecules, 298.15 K)

C12H10F3NO (±0.3 kcal/mol)

isomer: enthalpy above the lowest of these (kcal/mol)
C=C/C=C(\C(=O)C(F)(F)F)c1ccc(N)cc1: 2.2
C=C/C=C(/C(=O)C(F)(F)F)c1ccc(N)cc1: 0.0

C9H8N4O2S (±0.7 kcal/mol)

O=S(=O)(Nc1ccccc1)c1nccnn1: 9.4
Oc1cnnc(C[C@H]2CSc3ocnc32)n1: 0.0
O=C(NCc1onc2c1CC2)c1cnsn1: 31.4

C11H18N4O2S (±0.3 kcal/mol)

CC(=O)N[C@H]1CCCC[C@@H](NCc2nncs2)O1: 1.8
CC(=O)N[C@H]1CCCC[C@H](NCc2nncs2)O1: 0.0

C8H9N7O2 (±0.7 kcal/mol)

COCC(=O)Nc1nnnc2ncnc(N)c12: 19.8
C#Cc1ncc(N(NC/C=N/O)C(N)=O)nn1: 94.8
O=C(Nc1nnn[nH]1)c1ccnc(CCO)n1: 0.0

C15H21NO2S (±0.3 kcal/mol)

C[C@H]1CC[C@H]2C[C@@H](S(N)(=O)=O)Cc3ccccc3[C@H]21: 6.1
C[C@H]1CC[C@@H]2C[C@H](S(N)(=O)=O)Cc3ccccc3[C@@H]21: 1.5
C[C@H]1CC[C@H]2C[C@@H](S(N)(=O)=O)Cc3ccccc3[C@@H]21: 0.0
C[C@H]1CC[C@@H]2C[C@H](S(N)(=O)=O)Cc3ccccc3[C@H]21: 5.0

C15H27F3NO2PS (±0.3 kcal/mol)

CCO[C@]1([P@@](C)CCN[C@]2(C(F)(F)F)CCCOC2)CCSC1: 0.7
CCO[C@]1([P@@](C)CCN[C@@]2(C(F)(F)F)CCCOC2)CCSC1: 0.4
CCO[C@]1([P@](C)CCN[C@]2(C(F)(F)F)CCCOC2)CCSC1: 0.0
CCO[C@]1([P@](C)CCN[C@@]2(C(F)(F)F)CCCOC2)CCSC1: 0.9